**Calculated bonds broken and formed (gas phase, 298.15 K, bond dissociation enthalpies in kJ/mol, machine-learned potential, ±1.9 kJ/mol)**

CC(CS)C(C)(C)C + O → CO + CC(C)C(C)CS: ΔH 65.9 kJ/mol
  broken: C-C in CC(CS)C(C)(C)C 354.4, O-H in O 496.4
  formed: C-O in CO 384.1, C-H in CC(C)C(C)CS 400.8

CC(CS)C(F)(F)F + [H][H] → CCC(F)(F)F + CS: ΔH -38.6 kJ/mol
  broken: C-C in CC(CS)C(F)(F)F 348.8, H-H in [H][H] 435.4
  formed: C-H in CCC(F)(F)F 426.1, C-H in CS 396.7

CC(CS)N(C)C + O → CN(C)C(CO)CS + [H][H]: ΔH 95.3 kJ/mol
  broken: C-H in CC(CS)N(C)C 426.7, O-H in O 496.4
  formed: C-O in CN(C)C(CO)CS 392.4, H-H in [H][H] 435.4